# Proton affinities of CSC1CCCNCC1 (computed, gas phase, 298.15 K, ±0.5 kcal/mol)

ion formed,atom,proton affinity (kcal/mol)
CSC1CCC[NH2+]CC1,N,235.0
C[SH+]C1CCCNCC1,S,209.4